**Computed conformers (gas phase, atoms numbered as in the SMILES, hydrogens last, from a machine-learned potential, ±0.1 kcal/mol)**

**O=C(Cc1ccc(O)s1)N1C[C@H]1CC[C@@]12CCCC[C@H]1CCCC2**

| conformer | shape | energy above the lowest (kcal/mol) |
| --- | --- | --- |
| 1 | O1-C2-C3-C4 149°; C2-C3-C4-C5 100°; C6-C7-O8-H29 -134°; O1-C2-N10-C11 -28°; C11-C12-C13-C14 -85°; C14 on C15 axial; C24 on C15 equatorial; C21 on C20 equatorial; C14 on C15 axial; C16 on C15 equatorial; C19 on C20 equatorial | 0.00 |
| 2 | O1-C2-C3-C4 -158°; C2-C3-C4-C5 103°; C6-C7-O8-H29 0°; O1-C2-N10-C11 104°; C11-C12-C13-C14 140°; C14 on C15 axial; C24 on C15 equatorial; C21 on C20 equatorial; C14 on C15 axial; C16 on C15 equatorial; C19 on C20 equatorial | 2.50 |
| 3 | O1-C2-C3-C4 91°; C2-C3-C4-C5 -115°; C6-C7-O8-H29 175°; O1-C2-N10-C11 105°; C11-C12-C13-C14 -108°; C14 on C15 axial; C24 on C15 equatorial; C21 on C20 equatorial; C14 on C15 axial; C16 on C15 equatorial; C19 on C20 equatorial | 4.43 |
| 4 | O1-C2-C3-C4 -70°; C2-C3-C4-C5 -120°; C6-C7-O8-H29 178°; O1-C2-N10-C11 -36°; C11-C12-C13-C14 -87° | 7.74 |
| 5 | O1-C2-C3-C4 -107°; C2-C3-C4-C5 123°; C6-C7-O8-H29 -3°; O1-C2-N10-C11 -36°; C11-C12-C13-C14 -86° | 8.93 |

**O=C(Cc1ccc(O)s1)N1C[C@H]1CC[C@@]12CCCC[C@@H]1CCCC2**

| conformer | shape | energy above the lowest (kcal/mol) |
| --- | --- | --- |
| 1 | O1-C2-C3-C4 -6°; C2-C3-C4-C5 -108°; C6-C7-O8-H29 5°; O1-C2-N10-C11 -129°; C11-C12-C13-C14 159°; C14 on C15 equatorial; C24 on C15 axial; C21 on C20 equatorial; C14 on C15 axial; C16 on C15 equatorial; C19 on C20 axial | 0.00 |
| 2 | O1-C2-C3-C4 -55°; C2-C3-C4-C5 92°; C6-C7-O8-H29 -2°; O1-C2-N10-C11 -125°; C11-C12-C13-C14 -93°; C14 on C15 axial; C24 on C15 equatorial; C21 on C20 axial; C14 on C15 equatorial; C16 on C15 axial; C19 on C20 equatorial | 1.40 |
| 3 | O1-C2-C3-C4 -124°; C2-C3-C4-C5 85°; C6-C7-O8-H29 146°; O1-C2-N10-C11 -127°; C11-C12-C13-C14 -90°; C14 on C15 equatorial; C24 on C15 axial; C21 on C20 equatorial; C14 on C15 axial; C16 on C15 equatorial; C19 on C20 axial | 1.47 |
| 4 | O1-C2-C3-C4 61°; C2-C3-C4-C5 -51°; C6-C7-O8-H29 1°; O1-C2-N10-C11 28°; C11-C12-C13-C14 157°; C14 on C15 equatorial; C24 on C15 axial; C21 on C20 equatorial; C14 on C15 axial; C16 on C15 equatorial; C19 on C20 axial | 2.90 |
| 5 | O1-C2-C3-C4 -87°; C2-C3-C4-C5 -111°; C6-C7-O8-H29 164°; O1-C2-N10-C11 -31°; C11-C12-C13-C14 26°; C14 on C15 axial; C24 on C15 equatorial; C21 on C20 axial; C14 on C15 equatorial; C16 on C15 axial; C19 on C20 equatorial | 3.77 |

**O=C(Cc1ccc(OCc2cncs2)c(Cl)c1)c1ccccc1**

| conformer | shape | energy above the lowest (kcal/mol) |
| --- | --- | --- |
| 1 | O1-C2-C3-C4 -102°; C2-C3-C4-C5 -130°; C6-C7-O8-C9 -100°; C7-O8-C9-C10 69°; O8-C9-C10-C11 -111° | 0.00 |
| 2 | O1-C2-C3-C4 -99°; C2-C3-C4-C5 -128°; C6-C7-O8-C9 8°; C7-O8-C9-C10 175°; O8-C9-C10-C11 127° | 0.09 |
| 3 | O1-C2-C3-C4 -103°; C2-C3-C4-C5 -129°; C6-C7-O8-C9 -1°; C7-O8-C9-C10 179°; O8-C9-C10-C11 -118° | 0.10 |
| 4 | O1-C2-C3-C4 102°; C2-C3-C4-C5 -50°; C6-C7-O8-C9 -102°; C7-O8-C9-C10 -168°; O8-C9-C10-C11 -119° | 0.79 |
| 5 | O1-C2-C3-C4 -104°; C2-C3-C4-C5 -135°; C6-C7-O8-C9 0°; C7-O8-C9-C10 179°; O8-C9-C10-C11 -4° | 0.96 |